Computed isomers (gas phase, 298.15 K)

C17H18O (±0.3 kcal/mol)

isomer: relative enthalpy (kcal/mol)
O[C@H](c1ccccc1)[C@@H]1CCCc2ccccc21: 0.0
O[C@H](c1ccccc1)[C@H]1CCCc2ccccc21: 0.4

C10H15N3O4 (±0.3 kcal/mol)

CC(C)(C)/C(=N/OCCO)C(=O)c1nnco1: 0.0
CC(C)(C)/C(=N\OCCO)C(=O)c1nnco1: 3.4

C14H11N3O2S (±0.9 kcal/mol)

O=S(=O)(Nc1ccccc1)c1cncc2ncccc12: 0.0
O=S(=O)(Nc1ccc2ccccc2c1)c1cccnn1: 19.6